Geometry (computed, isolated molecules, Å, at the energy minimum)

CC(=O)Nc1ncnc2c([C@H](O)CC(C)(C)[C@@H]3CS3)cccc12, C17H21N3O2S:

Rotational constants (GHz): 0.565, 0.109, 0.099

44
C17H21N3O2S
C 4.11 4.42 -1.47
C 4.15 4.28 0.02
O 4.93 4.89 0.72
N 3.26 3.42 0.66
C 2.25 2.61 0.20
N 2.00 2.55 -1.09
C 0.99 1.74 -1.48
N 0.21 1.00 -0.73
C 0.45 1.06 0.62
C -0.37 0.28 1.48
C -1.45 -0.58 0.89
O -2.35 -0.91 1.94
C -0.83 -1.84 0.27
C -1.65 -2.57 -0.81
C -0.96 -3.91 -1.10
C -1.68 -1.74 -2.09
C -3.04 -2.91 -0.29
C -4.11 -3.41 -1.17
S -4.45 -1.76 -0.48
C -0.14 0.33 2.83
C 0.90 1.12 3.37
C 1.70 1.87 2.55
C 1.49 1.85 1.15
H 4.27 3.46 -1.95
H 4.89 5.13 -1.75
H 3.14 4.77 -1.80
H 3.40 3.44 1.66
H 0.81 1.71 -2.55
H -1.96 -0.01 0.11
H -3.17 -1.21 1.54
H -0.62 -2.53 1.10
H 0.13 -1.58 -0.18
H -0.96 -4.55 -0.21
H -1.46 -4.44 -1.90
H 0.08 -3.74 -1.39
H -2.10 -0.76 -1.93
H -2.25 -2.24 -2.87
H -0.66 -1.62 -2.46
H -3.02 -3.36 0.70
H -4.76 -4.19 -0.80
H -3.94 -3.41 -2.23
H -0.78 -0.25 3.49
H 1.06 1.13 4.44
H 2.49 2.46 3.00

O=[N+]([O-])CSSCCl, C2H4ClNO2S2:

Rotational constants (GHz): 1.747, 0.772, 0.670

12
C2H4ClNO2S2
O 0.74 -2.49 -0.89
N 0.00 -1.52 -0.90
O -1.08 -1.44 -0.33
C 0.47 -0.31 -1.64
S 1.33 0.84 -0.56
S -0.17 1.92 0.28
C -0.57 1.01 1.77
Cl 0.74 0.98 2.97
H -0.41 0.16 -2.08
H 1.18 -0.66 -2.38
H -0.84 -0.01 1.54
H -1.41 1.53 2.21

CC(C)(C)/C=C/C=C/C=C\[N+](=O)[O-], C10H15NO2:

Rotational constants (GHz): 2.522, 0.214, 0.206

28
C10H15NO2
C -1.71 -0.35 -2.35
C -2.32 -0.43 -0.96
C -2.96 -1.81 -0.76
C -3.39 0.65 -0.80
C -1.29 -0.23 0.12
C 0.02 -0.01 -0.03
C 0.92 0.18 1.08
C 2.25 0.39 0.95
C 3.07 0.59 2.12
C 4.39 0.84 2.23
N 5.31 0.97 1.13
O 4.92 0.80 -0.02
O 6.47 1.25 1.44
H -0.95 -1.12 -2.50
H -2.49 -0.50 -3.10
H -1.26 0.62 -2.53
H -3.39 -1.89 0.24
H -2.23 -2.60 -0.88
H -3.76 -1.96 -1.48
H -4.18 0.51 -1.54
H -2.96 1.64 -0.95
H -3.84 0.61 0.19
H -1.68 -0.26 1.14
H 0.46 0.02 -1.02
H 0.48 0.15 2.08
H 2.70 0.42 -0.03
H 2.55 0.54 3.07
H 4.88 0.98 3.17